Calculated positions (bohr), relaxed molecules. Atoms in the order of the SMILES, hydrogens last

CC(=O)OC(=O)/C=C/[C@H](O)[SiH3]

Bonds of each atom but hydrogen, with their lengths:
C1: C2 2.828, H12 2.052, H13 2.053, H14 2.049
C2: C1 2.828, O3 2.251, O4 2.638
O3: C2 2.251
O4: C2 2.638, C5 2.587
C5: O4 2.587, O6 2.271, C7 2.776
O6: C5 2.271
C7: C5 2.776, C8 2.528, H15 2.041
C8: C7 2.528, C9 2.811, H16 2.049
C9: C8 2.811, O10 2.683, Si11 3.594, H17 2.075
O10: C9 2.683, H18 1.816
Si11: C9 3.594, H19 2.783, H20 2.781, H21 2.788

Double bonds: C2=O3, C5=O6, C7=C8

C9 [C@H]: H17, O10, Si11 anticlockwise seen from C8
C7=C8 E: C5 and C9 on opposite sides

atom x y z
C1 3.873 6.110 -2.044
C2 1.355 5.702 -0.822
O3 0.035 7.326 0.008
O4 0.549 3.215 -0.466
C5 1.153 1.316 -2.116
O6 2.044 1.671 -4.175
C7 0.517 -1.190 -1.104
C8 -0.529 -1.556 1.168
C9 -1.229 -4.076 2.197
O10 -0.250 -6.141 0.791
Si11 -4.801 -4.472 2.170
H12 5.211 4.647 -1.515
H13 3.657 6.041 -4.084
H14 4.546 7.960 -1.474
H15 0.924 -2.744 -2.363
H16 -0.960 0.063 2.348
H17 -0.616 -4.166 4.177
H18 1.563 -6.038 0.802
H19 -5.461 -6.867 3.425
H20 -5.658 -4.469 -0.476
H21 -5.923 -2.328 3.555

O=N[C@H](F)Cc1ccncc1

Bonds of each atom but hydrogen, with their lengths:
O1: N2 2.271
N2: O1 2.271, C3 2.822
C3: N2 2.822, F4 2.567, C5 2.868, H12 2.064
F4: C3 2.567
C5: C3 2.868, C6 2.838, H13 2.059, H14 2.062
C6: C5 2.838, C7 2.630, C11 2.627
C7: C6 2.630, C8 2.625, H15 2.043
C8: C7 2.625, N9 2.526, H16 2.043
N9: C8 2.526, C10 2.521
C10: N9 2.521, C11 2.628, H17 2.045
C11: C6 2.627, C10 2.628, H18 2.045

Double bond: O1=N2
Aromatic bonds: C6:C7, C6:C11, C7:C8, C8:N9, N9:C10, C10:C11

C3 [C@H]: H12, F4, C5 anticlockwise seen from N2

atom x y z
O1 -4.434 5.936 -2.868
N2 -3.456 5.401 -0.890
C3 -1.395 3.488 -1.123
F4 -0.912 2.899 -3.574
C5 -2.218 1.167 0.347
C6 -0.137 -0.754 0.528
C7 0.380 -2.401 -1.456
C8 2.364 -4.103 -1.218
N9 3.835 -4.271 0.828
C10 3.325 -2.688 2.723
C11 1.384 -0.918 2.664
H12 0.275 4.380 -0.301
H13 -2.804 1.780 2.223
H14 -3.864 0.377 -0.612
H15 -0.733 -2.357 -3.169
H16 2.796 -5.395 -2.741
H17 4.524 -2.844 4.372
H18 1.068 0.304 4.273

C=C(CO/C=C\[Si](C)(C)C)CC(=O)O

Bonds of each atom but hydrogen, with their lengths:
C1: C2 2.518, H15 2.042, H16 2.044
C2: C1 2.518, C3 2.842, C11 2.832
C3: C2 2.842, O4 2.696, H17 2.066, H18 2.054
O4: C3 2.696, C5 2.573
C5: O4 2.573, C6 2.524, H19 2.054
C6: C5 2.524, Si7 3.522, H20 2.050
Si7: C6 3.522, C8 3.532, C9 3.528, C10 3.533
C8: Si7 3.532, H21 2.061, H22 2.062, H23 2.061
C9: Si7 3.528, H24 2.060, H25 2.061, H26 2.063
C10: Si7 3.533, H27 2.062, H28 2.061, H29 2.062
C11: C2 2.832, C12 2.846, H30 2.060, H31 2.063
C12: C11 2.846, O13 2.273, O14 2.547
O13: C12 2.273
O14: C12 2.547, H32 1.824

Double bonds: C1=C2, C5=C6, C12=O13

C5=C6 Z: O4 and Si7 on the same side

atom x y z
C1 -6.944 2.314 1.978
C2 -4.650 1.300 2.206
C3 -2.370 2.921 2.708
O4 -0.309 2.274 1.095
C5 -0.675 2.837 -1.389
C6 0.862 1.941 -3.180
Si7 3.613 -0.172 -2.569
C8 5.056 -0.956 -5.696
C9 5.977 1.466 -0.525
C10 2.561 -3.138 -0.964
C11 -4.202 -1.483 1.929
C12 -3.095 -2.705 4.249
O13 -2.614 -1.677 6.218
O14 -2.688 -5.189 3.861
H15 -7.224 4.333 2.107
H16 -8.598 1.151 1.681
H17 -2.852 4.917 2.479
H18 -1.679 2.605 4.616
H19 -2.277 4.066 -1.764
H20 0.426 2.571 -5.081
H21 5.695 0.747 -6.666
H22 3.699 -1.908 -6.923
H23 6.683 -2.202 -5.473
H24 5.121 1.979 1.277
H25 6.664 3.192 -1.418
H26 7.601 0.250 -0.149
H27 4.146 -4.432 -0.711
H28 1.782 -2.717 0.897
H29 1.114 -4.118 -2.059
H30 -5.955 -2.466 1.477
H31 -2.897 -1.859 0.376
H32 -1.975 -5.839 5.409